Calculated positions (Å) and forces (kcal/mol/Å, ±0.2), distorted molecules. Atoms in the order of the SMILES, hydrogens last

**C#CCC#CCC=C**

Energy above the relaxed shape: 5.2 kcal/mol

atom x y z Fx Fy Fz
C1 -1.302 -2.883 1.567 -0.3 0.1 -0.3
C2 -1.179 -1.718 1.845 8.3 14.6 14.3
C3 -0.989 -0.295 2.269 -70.5 -9.4 -106.2
C4 -0.401 0.478 1.131 0.7 -6.6 20.6
C5 0.122 1.113 0.250 -0.3 0.0 0.2
C6 0.756 1.848 -0.841 -0.9 0.0 -1.2
C7 1.111 0.994 -2.030 0.1 0.3 -0.1
C8 0.887 -0.313 -2.133 -0.3 -0.2 0.9
H9 -1.408 -3.911 1.324 -0.6 0.4 -1.0
H10 -2.021 0.112 2.413 19.3 -4.8 5.8
H11 -0.451 -0.218 3.112 44.1 6.0 67.6
H12 0.092 2.653 -1.165 0.2 -0.2 0.0
H13 1.659 2.339 -0.469 -0.2 -0.4 0.3
H14 1.585 1.526 -2.847 -0.1 -0.1 0.1
H15 1.173 -0.853 -3.023 0.1 -0.2 -0.4
H16 0.416 -0.867 -1.331 0.1 0.3 -0.4

**CC(=O)O[C@H]1C=C[C@@H](C(C)C)C=C1**

Energy above the relaxed shape: 221.0 kcal/mol

atom x y z Fx Fy Fz
C1 1.544 3.652 -2.018 -45.6 -14.4 -13.8
C2 0.183 3.209 -1.312 -17.8 40.3 104.5
O3 -0.474 3.867 -0.362 75.3 -69.9 -123.1
O4 -0.025 1.874 -1.545 -35.1 20.5 20.0
C5 -1.089 1.338 -0.721 226.1 -104.0 86.9
C6 -1.724 0.176 -1.094 16.7 -205.9 -198.0
C7 -1.521 -1.196 -0.787 -15.7 73.6 100.1
C8 -1.155 -1.351 0.832 190.5 21.3 -181.2
C9 0.140 -2.366 0.778 -93.0 -13.5 -50.4
C10 0.526 -2.823 2.057 -100.8 71.6 181.1
C11 1.357 -1.822 0.150 -23.8 92.5 -96.1
C12 -0.600 -0.149 1.446 -27.1 100.0 8.1
C13 -0.760 1.168 0.946 -15.2 -201.5 -106.1
H14 1.645 4.741 -1.739 0.3 -26.8 -23.2
H15 1.360 3.353 -3.255 26.0 24.9 87.3
H16 2.368 3.076 -1.447 -30.2 15.5 -34.1
H17 -1.831 1.771 -0.523 -227.4 212.4 31.5
H18 -1.860 0.102 -2.415 -5.0 21.5 80.3
H19 -1.827 -2.137 -1.308 2.0 31.8 6.3
H20 -1.900 -1.676 1.307 -133.3 -73.3 89.2
H21 -0.229 -3.326 0.204 15.0 40.9 15.6
H22 0.839 -1.937 2.848 6.2 -49.1 -53.6
H23 1.173 -3.564 1.922 68.4 -69.4 12.2
H24 -0.430 -3.148 2.795 50.7 0.9 -51.8
H25 1.721 -0.827 0.657 -4.9 -53.3 -20.9
H26 2.023 -2.589 -0.119 36.4 -19.3 17.3
H27 1.107 -1.520 -1.026 7.1 -3.2 65.0
H28 -0.230 -0.306 2.490 -8.6 10.8 -21.5
H29 -0.328 1.941 1.293 62.8 125.1 68.4

**O=CC[C@@H](C=O)CCc1ccccc1**

Energy above the relaxed shape: 121.2 kcal/mol

atom x y z Fx Fy Fz
O1 -2.506 1.338 1.839 18.6 8.2 -1.2
C2 -1.641 0.585 2.237 15.5 29.2 -70.2
C3 -0.256 0.346 1.695 84.9 104.7 39.0
C4 0.331 1.651 0.732 -252.6 -72.5 69.9
C5 0.481 2.826 1.512 -13.4 3.2 148.9
O6 0.397 2.754 2.800 9.9 22.1 -103.7
C7 1.294 1.303 -0.125 208.9 37.1 -73.8
C8 1.148 0.826 -1.480 -84.3 -125.6 -37.3
C9 0.403 -0.613 -1.424 12.8 26.3 46.7
C10 -1.113 -0.574 -1.369 96.0 -19.9 -41.8
C11 -1.688 -1.799 -1.356 -28.4 -61.5 32.5
C12 -0.986 -2.977 -0.955 46.6 -47.5 -21.8
C13 0.421 -2.999 -0.920 11.0 119.9 5.8
C14 1.249 -1.736 -1.039 -204.7 -14.2 -38.8
H15 -1.887 -0.152 2.869 -26.6 -61.6 72.5
H16 -0.153 -0.506 1.110 -5.5 -38.5 -21.6
H17 0.556 0.289 2.579 -47.6 -2.5 -38.3
H18 -0.806 1.715 0.217 63.2 16.8 14.5
H19 0.592 3.772 1.018 7.6 16.4 -5.6
H20 2.143 0.827 0.444 -16.6 -7.0 -15.9
H21 1.847 2.247 -0.398 -2.6 1.8 15.2
H22 0.492 1.314 -2.146 -23.6 39.5 -1.6
H23 1.901 0.575 -2.174 50.9 7.3 6.7
H24 -1.633 0.297 -1.737 0.9 4.0 6.1
H25 -2.739 -2.020 -1.504 -4.0 17.3 -0.3
H26 -1.368 -4.075 -0.873 -5.3 57.4 -4.3
H27 1.020 -3.767 -0.629 19.5 -63.6 14.6
H28 2.247 -1.688 -0.900 69.1 3.1 3.8

**CN(C)c1cccc(F)c1**

Energy above the relaxed shape: 11.6 kcal/mol

atom x y z Fx Fy Fz
C1 -0.468 -1.548 1.741 -13.7 -8.1 -20.9
N2 0.225 -0.389 1.247 0.8 18.3 59.8
C3 0.238 0.714 2.244 78.9 -1.2 -31.8
C4 0.150 -0.065 -0.066 5.8 42.6 -9.8
C5 -0.277 -0.959 -1.005 -13.3 -22.9 -27.7
C6 -0.326 -0.650 -2.374 13.1 24.1 12.1
C7 0.053 0.602 -2.846 8.8 -17.9 49.2
C8 0.488 1.476 -1.819 -13.6 34.8 -102.6
F9 0.806 2.731 -2.255 3.7 -4.8 4.7
C10 0.501 1.264 -0.529 7.1 -31.5 94.5
H11 -0.101 -2.457 1.263 -1.5 1.1 0.7
H12 -1.546 -1.450 1.540 1.2 -6.1 1.7
H13 -0.328 -1.647 2.799 4.2 0.8 9.6
H14 1.251 1.250 2.093 -38.3 -11.5 8.0
H15 -0.543 1.418 2.143 -23.8 16.5 -6.8
H16 0.275 0.349 3.252 -3.4 -11.7 6.0
H17 -0.617 -1.946 -0.733 2.1 -0.2 3.7
H18 -0.626 -1.418 -3.029 -8.7 -14.5 -17.5
H19 0.113 0.866 -3.868 -1.9 6.6 -15.5
H20 0.827 2.050 0.179 -7.3 -14.5 -17.4

**C#CCC=C=CCl**

Energy above the relaxed shape: 20.5 kcal/mol

atom x y z Fx Fy Fz
C1 1.415 2.171 -1.797 -74.5 -103.9 30.2
C2 0.755 1.195 -1.509 -9.4 -14.7 -7.3
C3 -0.015 -0.055 -1.177 3.7 14.1 38.6
C4 0.397 -0.511 0.246 61.2 -34.7 -2.6
C5 -0.402 -0.829 1.243 8.1 50.4 -12.9
C6 -1.258 -0.788 2.225 15.0 -92.9 -64.7
Cl7 -2.086 -2.326 2.411 -11.7 -2.9 10.5
H8 1.995 2.919 -2.001 64.7 88.2 -23.9
H9 -1.103 0.109 -1.080 11.8 4.0 -14.1
H10 0.186 -0.894 -1.856 -0.5 11.8 -1.0
H11 1.540 -0.822 0.374 -56.9 18.7 -7.5
H12 -1.449 -0.151 2.967 -11.5 61.9 54.6

**CC(=O)[C@@H](O)[C@H](O)C[N+](=O)[O-]**

Energy above the relaxed shape: 82.1 kcal/mol

atom x y z Fx Fy Fz
C1 1.557 1.653 1.219 -130.2 9.4 7.1
C2 1.137 0.210 1.527 -23.6 80.4 -109.5
O3 1.331 -0.242 2.571 19.1 -62.6 101.1
C4 0.382 -0.546 0.408 171.8 -25.7 -19.7
O5 0.164 -1.878 0.817 -54.1 28.7 -71.1
C6 -0.667 0.200 -0.139 -146.4 -51.5 -66.5
O7 -1.800 0.267 0.716 -9.3 -82.3 93.2
C8 -1.314 -0.624 -1.371 63.1 9.8 14.2
N9 -0.439 -0.514 -2.612 -123.0 -137.5 74.4
O10 -0.714 -1.483 -3.342 39.8 34.7 -32.9
O11 0.295 0.370 -2.608 94.7 85.1 -51.2
H12 2.057 2.050 2.033 42.9 16.1 21.7
H13 0.496 2.316 1.326 49.2 -43.3 1.1
H14 1.697 1.930 0.216 31.4 1.1 -26.5
H15 1.335 -0.568 -0.472 -58.2 2.7 46.6
H16 0.612 -1.836 1.604 37.3 -17.7 82.8
H17 -0.547 1.174 -0.507 24.1 27.9 -1.7
H18 -1.842 -0.698 1.364 9.4 97.1 -70.9
H19 -2.200 -0.277 -1.768 -48.7 33.5 -0.4
H20 -1.494 -1.670 -1.186 10.6 -5.9 8.2